## Computed geometry and vibrations (gas phase, Å, at the energy minimum)

### CC(C)[C@H]1CC[C@H](Cl)N1[C@@H](OC(N)=O)[C@@]1(C(F)(F)F)CCCS1, C14H22ClF3N2O2S

Harmonic vibrations (cm^-1): 31, 36, 49, 53, 64, 73, 82, 92, 106, 112, 130, 170, 194, 198, 206, 221, 234, 248, 252, 258, 272, 284, 301, 304, 307, 336, 355, 374, 390, 433, 489, 501, 515, 528, 538, 556, 557, 608, 617, 656, 686, 706, 711, 762, 770, 786, 791, 834, 869, 874, 901, 913, 934, 940, 948, 953, 973, 977, 1001, 1022, 1036, 1049, 1053, 1059, 1062, 1118, 1126, 1132, 1162, 1174, 1184, 1196, 1201, 1207, 1214, 1224, 1236, 1259, 1271, 1287, 1303, 1315, 1330, 1336, 1342, 1351, 1354, 1360, 1364, 1378, 1389, 1393, 1408, 1421, 1427, 1482, 1488, 1490, 1496, 1498, 1501, 1507, 1516, 1520, 1521, 1623, 1804, 3027, 3029, 3032, 3040, 3055, 3060, 3078, 3082, 3083, 3100, 3101, 3106, 3115, 3116, 3130, 3137, 3138, 3141, 3146, 3184, 3622, 3758
Zero-point energy: 9.952 eV
Entropy at 298.15 K (vibrations below 60 cm^-1 counted as 60): 678.7 J/(mol K)
Rotational constants (GHz): 0.283, 0.204, 0.189

45
CC(C)[C@H]1CC[C@H](Cl)N1[C@@H](OC(N)=O)[C@@]1(C(F)(F)F)CCCS1 C14H22ClF3N2O2S
C 2.2592 -1.2499 1.4455
F -1.9960 1.3490 -2.7939
O 1.5140 1.1134 -2.5871
H -4.2056 -0.2203 1.9905
H -1.0576 -1.6463 1.0798
H 2.0590 1.0433 3.0321
H 1.7290 -0.4214 -4.5685
C -2.2613 1.5785 -1.5018
C -2.6395 -0.8544 -0.9901
H 0.1476 1.2641 -0.8684
H 0.5173 1.4586 2.2738
O -0.0754 -0.4103 -2.0171
S -2.2619 0.8363 1.1151
C -3.5945 -1.2331 0.1497
H -3.1361 -1.9921 0.7838
H 4.1924 0.8584 1.5508
H 0.5837 -1.1833 2.8302
C 0.9451 -1.7976 2.0040
H 0.5305 -1.5204 -3.9832
H -4.5896 0.6725 0.5082
Cl 0.2251 -3.0550 -0.3272
H 3.9189 2.5306 1.0759
C 1.5926 1.6317 2.2394
H -4.5198 -1.6547 -0.2425
C -3.8684 0.0115 0.9824
N 0.3816 -0.3621 0.3133
C -1.8222 0.4095 -0.6060
H 4.0753 1.2832 -0.1611
H 1.7748 2.6823 2.4637
H 2.7959 -2.0410 0.9265
H 2.3252 -0.3313 -0.5198
C 3.6775 1.4970 0.8311
C 0.8672 0.1224 -2.8304
H 2.9075 -0.8620 2.2274
C -0.2874 0.2743 -0.7626
F -1.6535 2.7202 -1.1764
H -1.9619 -1.6713 -1.2221
N 0.9519 -0.6113 -3.9662
H 1.0026 -2.8333 2.3234
C -0.0033 -1.5998 0.8432
C 2.1701 1.2769 0.8752
F -3.5812 1.7894 -1.4158
H -3.1994 -0.6425 -1.8993
C 1.8398 -0.1548 0.4444
H 1.7307 1.9453 0.1301

### CC(C)[C@H]1CC[C@@H](Cl)N1[C@H](OC(N)=O)[C@]1(C(F)(F)F)CCCS1, C14H22ClF3N2O2S

Harmonic vibrations (cm^-1): 12, 39, 48, 59, 61, 68, 82, 93, 100, 113, 139, 152, 169, 178, 214, 228, 236, 238, 248, 258, 284, 289, 309, 316, 339, 357, 361, 390, 416, 468, 480, 499, 518, 534, 535, 554, 561, 575, 606, 628, 651, 705, 708, 732, 760, 798, 806, 827, 882, 888, 898, 920, 937, 942, 952, 956, 980, 989, 1013, 1028, 1042, 1046, 1053, 1070, 1090, 1100, 1122, 1143, 1154, 1160, 1184, 1190, 1201, 1207, 1218, 1222, 1239, 1261, 1267, 1298, 1304, 1322, 1329, 1338, 1341, 1343, 1358, 1364, 1379, 1385, 1392, 1402, 1411, 1427, 1436, 1470, 1485, 1486, 1491, 1492, 1500, 1506, 1506, 1510, 1518, 1628, 1810, 3010, 3029, 3033, 3040, 3055, 3061, 3066, 3071, 3080, 3101, 3110, 3111, 3111, 3114, 3124, 3131, 3134, 3134, 3146, 3177, 3592, 3727
Zero-point energy: 9.949 eV
Entropy at 298.15 K (vibrations below 60 cm^-1 counted as 60): 679.4 J/(mol K)
Rotational constants (GHz): 0.304, 0.206, 0.182

45
CC(C)[C@H]1CC[C@@H](Cl)N1[C@H](OC(N)=O)[C@]1(C(F)(F)F)CCCS1 C14H22ClF3N2O2S
H -1.4627 0.2741 -2.0394
F 0.2579 -2.7414 0.6077
H 1.2700 3.2538 -1.3592
H -3.2665 -0.8197 -0.7864
H 2.3170 3.7477 -0.0857
F -1.1799 -2.5632 -0.9882
N -0.8357 0.1139 -0.0567
H 3.9970 -1.9435 -2.5689
H 2.6454 -3.0741 -2.7202
C 2.9129 -2.0404 -2.5078
H 2.6101 -0.1069 -3.4479
C -0.7762 0.5969 2.4270
H -3.6405 -0.2112 1.5531
C 0.8802 -1.3682 -1.2127
H -3.0287 1.4201 1.2631
H -0.9113 0.5977 4.5859
H 2.6181 -2.3749 -0.3692
O 2.2829 1.4776 0.9924
F 0.6052 -3.7244 -1.2725
H -1.7135 2.5550 2.5224
C 1.8311 1.8035 -0.0784
C 0.5389 -0.1611 -0.3003
H 2.8847 -0.7010 -0.8289
C -0.7365 2.1161 2.3165
C -3.0838 0.2233 -0.5200
H 0.2576 0.2405 2.4439
C -1.4792 -0.0946 1.2547
Cl -1.6558 2.4818 -1.2432
H -0.0310 2.5201 3.0413
C -2.9162 0.3721 0.9902
C 2.2168 -1.1213 -3.4964
O 1.1558 0.9692 -0.9136
C 0.1294 -2.6045 -0.7251
H -2.4709 0.4987 3.7751
C -1.7080 0.5855 -1.0328
S 0.4794 -1.1220 -2.9814
C 2.4031 -1.6292 -1.1335
H 2.2612 -1.4785 -4.5225
H -0.4314 2.4442 1.3246
H -1.4864 -1.1691 1.4672
H -1.4227 -0.9209 3.8466
N 1.9637 3.0147 -0.6717
H 1.0189 -0.3447 0.6594
H -3.8673 0.8445 -0.9423
C -1.4330 0.1638 3.7338